Conformers, calculated (gas phase, atoms numbered as in the SMILES, hydrogens last, ±0.004 eV):

C[S@](=O)C(O)(O)CB(O)O:

{"conformer": "1", "shape": "C1-S2-C4-O5 64°; S2-C4-O5-H14 37°; S2-C4-O6-H15 -55°; S2-C4-C7-B8 -172°; C4-C7-B8-O9 -152°; hydrogen bond O5-H···O3 2.04 Å; hydrogen bond O10-H···O6 1.99 Å", "relative_energy_ev": 0.000}
{"conformer": "2", "shape": "C1-S2-C4-O5 70°; S2-C4-O5-H14 34°; S2-C4-O6-H15 89°; S2-C4-C7-B8 -66°; C4-C7-B8-O9 -157°; hydrogen bond O5-H···O3 2.02 Å; hydrogen bond O10-H···O3 1.77 Å", "relative_energy_ev": 0.044}
{"conformer": "3", "shape": "C1-S2-C4-O5 161°; S2-C4-O5-H14 -39°; S2-C4-O6-H15 -65°; S2-C4-C7-B8 168°; C4-C7-B8-O9 -31°; hydrogen bond O5-H···O3 2.07 Å; hydrogen bond O9-H···O5 1.97 Å", "relative_energy_ev": 0.118}

C[S@](=O)C(O)(O)CC1CCC1:

{"conformer": "1", "shape": "C1-S2-C4-O5 -175°; S2-C4-O5-H15 -61°; S2-C4-O6-H16 35°; S2-C4-C7-C8 -54°; C4-C7-C8-C9 -70°; hydrogen bond O6-H···O3 1.97 Å", "relative_energy_ev": 0.000}
{"conformer": "2", "shape": "C1-S2-C4-O5 -176°; S2-C4-O5-H15 -60°; S2-C4-O6-H16 37°; S2-C4-C7-C8 -174°; C4-C7-C8-C9 -177°; hydrogen bond O6-H···O3 2.00 Å", "relative_energy_ev": 0.011}
{"conformer": "3", "shape": "C1-S2-C4-O5 -42°; S2-C4-O5-H15 89°; S2-C4-O6-H16 27°; S2-C4-C7-C8 -171°; C4-C7-C8-C9 -74°; hydrogen bond O6-H···O3 1.87 Å", "relative_energy_ev": 0.041}
{"conformer": "4", "shape": "C1-S2-C4-O5 20°; S2-C4-O5-H15 91°; S2-C4-O6-H16 -25°; S2-C4-C7-C8 64°; C4-C7-C8-C9 69°; hydrogen bond O6-H···O3 1.82 Å", "relative_energy_ev": 0.064}
{"conformer": "5", "shape": "C1-S2-C4-O5 136°; S2-C4-O5-H15 -23°; S2-C4-O6-H16 93°; S2-C4-C7-C8 65°; C4-C7-C8-C9 171°; hydrogen bond O5-H···O3 1.80 Å", "relative_energy_ev": 0.074}